## Conformers of Cc1ccc(CC(=C=O)[C@H]2CO2)cc1, calculated (isolated molecules, atoms numbered as in the SMILES, hydrogens last, ±0.1 kcal/mol)

conformer: shape, ΔE (kcal/mol)
1: C4-C5-C6-C7 107°; C5-C6-C7-C8 120°; C6-C7-C10-C11 -148°, 0.00
2: C4-C5-C6-C7 -66°; C5-C6-C7-C8 115°; C6-C7-C10-C11 100°, 0.96
3: C4-C5-C6-C7 105°; C5-C6-C7-C8 116°; C6-C7-C10-C11 96°, 1.01
4: C4-C5-C6-C7 104°; C5-C6-C7-C8 115°; C6-C7-C10-C11 97°, 1.01
5: C4-C5-C6-C7 -123°; C5-C6-C7-C8 -119°; C6-C7-C10-C11 105°, 1.26